Conformers (calculated, isolated molecules, atoms numbered as in the SMILES, hydrogens last, from a machine-learned potential, ±0.4 kJ/mol):

CS(=O)(=O)[C@H]1CCC[C@]23S[C@@H](NN)C[C@H]2NCN[C@H]13

| conformer | shape | energy above the lowest (kJ/mol) |
| --- | --- | --- |
| 1 | C1-S2-C5-C6 -67°; S10-C11-N12-N13 -162°; C11-N12-N13-H32 -86°; S2 on C5 equatorial; S10 on C9 equatorial; C15 on C9 axial; N18 on C19 equatorial; C8 on C9 equatorial; S10 on C9 axial; C14 on C15 equatorial; C5 on C19 axial; hydrogen bond N18-H···O3 2.09 Å | 0.00 |
| 2 | C1-S2-C5-C6 57°; S10-C11-N12-N13 -165°; C11-N12-N13-H32 89°; S2 on C5 equatorial; S10 on C9 equatorial; C15 on C9 axial; N18 on C19 equatorial; C8 on C9 equatorial; S10 on C9 axial; C14 on C15 equatorial; C5 on C19 axial; hydrogen bond N18-H···O4 2.14 Å | 1.24 |
| 3 | C1-S2-C5-C6 57°; S10-C11-N12-N13 -50°; C11-N12-N13-H32 41°; S2 on C5 equatorial; S10 on C9 equatorial; C15 on C9 axial; N18 on C19 equatorial; C8 on C9 equatorial; S10 on C9 axial; C14 on C15 equatorial; C5 on C19 axial; hydrogen bond N18-H···O4 2.12 Å | 3.33 |
| 4 | C1-S2-C5-C6 162°; S10-C11-N12-N13 -61°; C11-N12-N13-H32 -83° | 10.13 |
| 5 | C1-S2-C5-C6 67°; S10-C11-N12-N13 -70°; C11-N12-N13-H32 68°; hydrogen bond N18-H···O3 2.24 Å | 10.55 |

C=C[C@H](S/C=C/c1ccncc1)N(C)C

| conformer | shape | energy above the lowest (kJ/mol) |
| --- | --- | --- |
| 1 | C1-C2-C3-S4 143°; C2-C3-S4-C5 -49°; C3-S4-C5-C6 -158°; C5-C6-C7-C8 -163°; C2-C3-N13-C14 -159° | 0.00 |
| 2 | C1-C2-C3-S4 -17°; C2-C3-S4-C5 145°; C3-S4-C5-C6 155°; C5-C6-C7-C8 -16°; C2-C3-N13-C14 63° | 1.92 |
| 3 | C1-C2-C3-S4 -16°; C2-C3-S4-C5 141°; C3-S4-C5-C6 -170°; C5-C6-C7-C8 18°; C2-C3-N13-C14 63° | 4.00 |
| 4 | C1-C2-C3-S4 1°; C2-C3-S4-C5 76°; C3-S4-C5-C6 162°; C5-C6-C7-C8 -14°; C2-C3-N13-C14 -165° | 4.69 |
| 5 | C1-C2-C3-S4 -110°; C2-C3-S4-C5 -70°; C3-S4-C5-C6 155°; C5-C6-C7-C8 -11°; C2-C3-N13-C14 -175° | 5.69 |

C=C[C@H](S/C=C\c1ccncc1)N(C)C

| conformer | shape | energy above the lowest (kJ/mol) |
| --- | --- | --- |
| 1 | C1-C2-C3-S4 144°; C2-C3-S4-C5 -47°; C3-S4-C5-C6 -168°; C5-C6-C7-C8 171°; C2-C3-N13-C14 73° | 0.00 |
| 2 | C1-C2-C3-S4 -124°; C2-C3-S4-C5 -180°; C3-S4-C5-C6 -168°; C5-C6-C7-C8 -15°; C2-C3-N13-C14 52° | 4.38 |
| 3 | C1-C2-C3-S4 -124°; C2-C3-S4-C5 -180°; C3-S4-C5-C6 -164°; C5-C6-C7-C8 162°; C2-C3-N13-C14 51° | 4.50 |
| 4 | C1-C2-C3-S4 -126°; C2-C3-S4-C5 -179°; C3-S4-C5-C6 179°; C5-C6-C7-C8 -168°; C2-C3-N13-C14 -74° | 4.71 |
| 5 | C1-C2-C3-S4 -126°; C2-C3-S4-C5 142°; C3-S4-C5-C6 -179°; C5-C6-C7-C8 -10°; C2-C3-N13-C14 -175° | 6.92 |